Vibrations of OB(O)[C@H]1N[C@@H]1O, C2H6BNO3, calculated (gas phase, harmonic):

Harmonic vibrations (cm^-1): 92, 149, 181, 315, 339, 388, 489, 532, 563, 667, 737, 799, 820, 898, 997, 1027, 1048, 1084, 1117, 1139, 1212, 1253, 1306, 1319, 1424, 1457, 1496, 3146, 3170, 3524, 3742, 3836, 3859
Zero-point energy: 2.735 eV
Entropy at 298.15 K (vibrations below 60 cm^-1 counted as 60): 348.1 J/(mol K)
Rotational constants (GHz): 5.584, 1.626, 1.384